Proton affinities of CCC(C)n1cncn1 (calculated, gas phase, 298.15 K, ±0.5 kcal/mol):

ion formed	atom	proton affinity (kcal/mol)
CCC(C)n1c[nH+]cn1	N	221.9
CCC(C)n1cnc[nH+]1	N	211.5